**Computed bonds broken and formed (gas phase, 298.15 K, bond dissociation enthalpies in kJ/mol, ±2 kJ/mol)**

C=CCC(C)CC(N)=O + O (water) → NO (hydroxylamine) + C=CCC(C)CC=O; broken N-C in C=CCC(C)CC(N)=O 412, O-H in O (water) 496; formed N-O in NO (hydroxylamine) 266, C-H in C=CCC(C)CC=O 371; ΔH 908 - 637 = 271 kJ/mol